Heats of reaction, calculated (isolated molecules, 298.15 K, ±3 kJ/mol)

reaction,type,reaction enthalpy (kJ/mol),Gibbs energy of reaction (kJ/mol),log10 K
C#Cc1ccc2cccc(CO)c2c1 + [H][H] ⇌ C=Cc1ccc2cccc(CO)c2c1,hydrogenation of the C#C bond to C=C,-173.5,-136.4,23.9
C#Cc1ccc2cccc(CO)c2c1 + O[N+](=O)[O-] ⇌ C#Cc1ccc2c([N+](=O)[O-])ccc(CO)c2c1 + O,nitration of the aromatic ring with nitric acid,-109.2,-103.2,18.1
C#Cc1ccc2cccc(CO)c2c1 + ClCl ⇌ C#Cc1ccc2cccc(C(O)Cl)c2c1 + Cl,chlorination of a saturated carbon,-134.4,-130.9,22.9
C#Cc1ccc2cccc(CO)c2c1 ⇌ C#Cc1ccc2cccc(C=O)c2c1 + [H][H],loss of hydrogen from the alcohol,63.4,27.8,-4.9
C=Cc1cncc(Br)c1 + Cl ⇌ ClCCc1cncc(Br)c1,addition of hydrogen chloride to the C=C bond,-52.5,-6.9,1.2
C=Cc1cncc(Br)c1 + Cl ⇌ C=Cc1cncc(Cl)c1 + Br,exchange of bromine for chlorine,4.9,4.9,-0.9
C=Cc1cncc(Br)c1 + O[N+](=O)[O-] ⇌ C=Cc1cncc(Br)c1[N+](=O)[O-] + O,nitration of the aromatic ring with nitric acid,-88.1,-82.5,14.5
C=Cc1cncc(Br)c1 + [H][H] ⇌ CCc1cncc(Br)c1,hydrogenation of the C=C bond,-119.7,-83.6,14.6
CC#CCC(=O)OC(=O)CP(C)C + ClCl ⇌ CC#CCC(=O)OC(=O)CP(C)CCl + Cl,chlorination of a saturated carbon,-107.6,-103.2,18.1
CC#CCC(=O)OC(=O)CP(C)C + O ⇌ CC#CCC(=O)O + CP(C)CC(=O)O,hydrolysis of the C(=O)-O bond,-42.6,-49.0,8.6
CC#CCC(=O)OC(=O)CP(C)C + C ⇌ CC#CCC(=O)OC(C)=O + CP(C)C,exchange of groups with methane,6.6,-2.4,0.4
CC#CCC(=O)OC(=O)CP(C)C + ClCl ⇌ CC#CCC(=O)OC(=O)C(Cl)P(C)C + Cl,chlorination of a saturated carbon,-106.4,-100.9,17.7